## Conformers, computed (gas phase, atoms numbered as in the SMILES, hydrogens last, from a machine-learned potential, ±0.4 kJ/mol)

### CN(C)CC(=O)OCB(O)O

conformer: shape | energy above the lowest (kJ/mol)
1: C1-N2-C4-C5 -155°; N2-C4-C5-O6 -92°; C4-C5-O7-C8 -153°; C5-O7-C8-B9 79°; O7-C8-B9-O10 -2°; hydrogen bond O10-H···N2 2.00 Å | 0.0
2: C1-N2-C4-C5 -156°; N2-C4-C5-O6 -93°; C4-C5-O7-C8 -154°; C5-O7-C8-B9 79°; O7-C8-B9-O10 0°; hydrogen bond O10-H···N2 2.02 Å | 11.3
3: C1-N2-C4-C5 -71°; N2-C4-C5-O6 -7°; C4-C5-O7-C8 174°; C5-O7-C8-B9 76°; O7-C8-B9-O10 -59°; hydrogen bond O10-H···O6 1.92 Å | 22.6
4: C1-N2-C4-C5 -65°; N2-C4-C5-O6 139°; C4-C5-O7-C8 -179°; C5-O7-C8-B9 172°; O7-C8-B9-O10 171° | 39.7

### CN(C)CC(=O)OCC#N

1: C1-N2-C4-C5 -65°; N2-C4-C5-O6 0°; C4-C5-O7-C8 -178°; C5-O7-C8-C9 78° | 0.0
2: C1-N2-C4-C5 -65°; N2-C4-C5-O6 0°; C4-C5-O7-C8 -180°; C5-O7-C8-C9 -180° | 0.8
3: C1-N2-C4-C5 71°; N2-C4-C5-O6 -1°; C4-C5-O7-C8 178°; C5-O7-C8-C9 -78° | 2.2
4: C1-N2-C4-C5 -61°; N2-C4-C5-O6 -74°; C4-C5-O7-C8 -174°; C5-O7-C8-C9 78° | 2.5
5: C1-N2-C4-C5 71°; N2-C4-C5-O6 5°; C4-C5-O7-C8 -179°; C5-O7-C8-C9 -179° | 3.2

### CN(C)CC(=O)OCC1CC1

1: C1-N2-C4-C5 65°; N2-C4-C5-O6 1°; C4-C5-O7-C8 -177°; C5-O7-C8-C9 94°; O7-C8-C9-C10 -155° | 0.0
2: C1-N2-C4-C5 -65°; N2-C4-C5-O6 1°; C4-C5-O7-C8 179°; C5-O7-C8-C9 -180°; O7-C8-C9-C10 -153° | 1.3
3: C1-N2-C4-C5 169°; N2-C4-C5-O6 -3°; C4-C5-O7-C8 -177°; C5-O7-C8-C9 93°; O7-C8-C9-C10 -86° | 2.6
4: C1-N2-C4-C5 -70°; N2-C4-C5-O6 1°; C4-C5-O7-C8 -179°; C5-O7-C8-C9 77°; O7-C8-C9-C10 145° | 3.0
5: C1-N2-C4-C5 70°; N2-C4-C5-O6 2°; C4-C5-O7-C8 -178°; C5-O7-C8-C9 -177°; O7-C8-C9-C10 152° | 3.9